Tautomeric equilibria, calculated (isolated molecules, 298.15 K, ±0.016 eV)

| tautomer A | tautomer B | ΔH (A to B) (eV) | ΔG (A to B) (eV) |
| --- | --- | --- | --- |
| Nc1ccc(C(=O)C2CC2)cc1 | N=C1C=CC(C(=O)C2CC2)=CC1 | 1.179 | 1.158 |
| Nc1ccc(C(=O)C2CC2)cc1 | N=C1C=CC(C(=O)C2CC2)C=C1 | 1.229 | 1.216 |
| Nc1ccc(C(=O)C2CC2)cc1 | N=C1C=CC(C(O)=C2CC2)=CC1 | 2.129 | 2.099 |
| Nc1ccc(C(=O)C2CC2)cc1 | N=C1C=CC(C(O)=C2CC2)C=C1 | 2.220 | 2.203 |
| O=C(Br)C1CC1 | OC(Br)=C1CC1 | 1.396 | 1.343 |
| O=C(C(F)F)C1CC1 | OC(=C(F)F)C1CC1 | 0.831 | 0.844 |
| O=C(C(F)F)C1CC1 | OC(=C1CC1)C(F)F | 0.906 | 0.884 |
| O=C(C1CC1)C1CO1 | OC(=C1CO1)C1CC1 | 1.056 | 1.039 |
| O=C(C1CC1)C1CO1 | OC(=C1CC1)C1CO1 | 0.953 | 0.953 |
| O=C(CCO)C1CC1 | OCC=C(O)C1CC1 | 0.597 | 0.601 |
| O=C(CCO)C1CC1 | OCCC(O)=C1CC1 | 1.064 | 1.051 |
| O=C(CCl)C1CC1 | OC(CCl)=C1CC1 | 0.948 | 0.943 |
| O=C(CCl)C1CC1 | OC(=CCl)C1CC1 | 0.409 | 0.434 |
| O=C(CF)C1CC1 | OC(CF)=C1CC1 | 0.983 | 0.982 |
| O=C(CF)C1CC1 | OC(=CF)C1CC1 | 0.527 | 0.555 |
| O=C(Oc1ccccc1)C1CC1 | OC(Oc1ccccc1)=C1CC1 | 1.627 | 1.602 |